Calculated reaction energies (isolated molecules, 298.15 K, from a machine-learned potential, ±0.04 eV)

reaction,ΔH (eV),Gibbs energy of reaction (eV),log10 K
COC(=O)c1ccc(-c2ccccc2)o1 + O[N+](=O)[O-] (nitric acid) -> COC(=O)c1ccc(-c2ccccc2[N+](=O)[O-])o1 + O (water),-1.046,-0.976,16.5
COC(=O)c1ccc(-c2ccccc2)o1 + ClCl (chlorine) -> COC(=O)c1cc(Cl)c(-c2ccccc2)o1 + Cl (hydrogen chloride),-1.097,-1.068,18.0
COC(=O)c1ccc(-c2ccccc2)o1 + ClCl (chlorine) -> COC(=O)c1ccc(-c2cccc(Cl)c2)o1 + Cl (hydrogen chloride),-1.265,-1.234,20.9
COC(=O)c1ccc(-c2ccccc2)o1 + O (water) -> CO (methanol) + O=C(O)c1ccc(-c2ccccc2)o1,0.213,0.162,-2.7
COC(=O)c1ccc(C(=O)O)o1 + ClCl (chlorine) -> COC(=O)c1cc(Cl)c(C(=O)O)o1 + Cl (hydrogen chloride),-1.037,-1.017,17.2
COC(=O)c1ccc(C(=O)O)o1 + ClCl (chlorine) -> O=C(O)c1ccc(C(=O)OCCl)o1 + Cl (hydrogen chloride),-1.194,-1.155,19.5
COC(=O)c1ccc(C(=O)O)o1 + O[N+](=O)[O-] (nitric acid) -> COC(=O)c1cc([N+](=O)[O-])c(C(=O)O)o1 + O (water),-0.902,-0.818,13.8
COC(=O)c1ccc(C(=O)O)o1 + O[N+](=O)[O-] (nitric acid) -> COC(=O)c1oc(C(=O)O)cc1[N+](=O)[O-] + O (water),-0.816,-0.764,12.9
COC(=O)c1ccc(C(C)(C)C)o1 + O[N+](=O)[O-] (nitric acid) -> COC(=O)c1cc([N+](=O)[O-])c(C(C)(C)C)o1 + O (water),-1.050,-0.968,16.4
COC(=O)c1ccc(C(C)(C)C)o1 + ClCl (chlorine) -> COC(=O)c1oc(C(C)(C)C)cc1Cl + Cl (hydrogen chloride),-1.087,-1.062,17.9
COC(=O)c1ccc(C(C)(C)C)o1 + O[N+](=O)[O-] (nitric acid) -> COC(=O)c1oc(C(C)(C)C)cc1[N+](=O)[O-] + O (water),-0.927,-0.870,14.7
COC(=O)c1ccc(C(C)(C)C)o1 + C (methane) -> CC (ethane) + COC(=O)c1ccc(C(C)C)o1,0.226,0.165,-2.8
COC(=O)c1ccc(C(C)C)o1 + ClCl (chlorine) -> CC(C)c1ccc(C(=O)OCCl)o1 + Cl (hydrogen chloride),-1.165,-1.131,19.1
COC(=O)c1ccc(C(C)C)o1 + ClCl (chlorine) -> COC(=O)c1oc(C(C)C)cc1Cl + Cl (hydrogen chloride),-1.075,-1.056,17.9
COC(=O)c1ccc(C(C)C)o1 + O[N+](=O)[O-] (nitric acid) -> COC(=O)c1cc([N+](=O)[O-])c(C(C)C)o1 + O (water),-1.169,-1.114,18.8
COC(=O)c1ccc(C(C)C)o1 + ClCl (chlorine) -> COC(=O)c1ccc(C(C)CCl)o1 + Cl (hydrogen chloride),-1.215,-1.187,20.1